Calculated enthalpies of isomers (gas phase, 298.15 K, machine-learned potential, ±0.3 kcal/mol)

C8H12N6O2:

isomer: enthalpy above the lowest of these (kcal/mol)
- NNCc1c(/C=N\O)cc(C(N)=O)nc1N: 2.2
- NNCc1c(/C=N/O)cc(C(N)=O)nc1N: 0.0

C13H14N2O:

- CN(C)[C@H](C=O)/C=C\c1ccc(C#N)cc1: 0.7
- CN(C)[C@H](C=O)/C=C/c1ccc(C#N)cc1: 0.0

C5H8FN:

- C=C(/C=C/N)CF: 0.1
- C=C(/C=C\N)CF: 0.0